**Calculated heats of reaction (isolated molecules, 298.15 K, from a machine-learned potential, ±0.04 eV)**

reaction: heat of reaction (eV) | ΔG (eV)
FC(F)(F)c1ccoc1S + ClCl → FC(F)(F)c1cc(Cl)oc1S + Cl: -1.094 | -1.080
FC(F)(F)c1ccoc1S + ClCl → FC(F)(F)c1c(Cl)coc1S + Cl: -1.050 | -1.027
NC(Cc1ccccc1)C(=O)NCBr + ClCl → NC(Cl)(Cc1ccccc1)C(=O)NCBr + Cl: -1.223 | -1.182
NC(Cc1ccccc1)C(=O)NCBr + ClCl → NC(Cc1ccc(Cl)cc1)C(=O)NCBr + Cl: -1.304 | -1.252
COCS(=O)(=O)NCCc1ccccc1 + ClCl → COCS(=O)(=O)NCCc1ccc(Cl)cc1 + Cl: -1.198 | -1.194
COCS(=O)(=O)NCCc1ccccc1 + ClCl → COC(Cl)S(=O)(=O)NCCc1ccccc1 + Cl: -1.213 | -1.178
CC(=O)OCC(=O)c1cccc(CN)c1 + [H][H] → CC(=O)OCC(O)c1cccc(CN)c1: -0.623 | -0.263
CC(=O)OCC(=O)c1cccc(CN)c1 + CO → COC(O)(COC(C)=O)c1cccc(CN)c1: -0.384 | 0.201
O=C(O)C1CCCCN1 → C1CCNCC1 + O=C=O: -0.213 | -0.695
O=C(O)C1CCCCN1 + ClCl → O=C(O)C1CC(Cl)CCN1 + Cl: -1.354 | -1.334
C=Cc1cccc(C(C)=O)n1 + Br → CC(=O)c1cccc(C(C)Br)n1: -0.691 | -0.218
C=Cc1cccc(C(C)=O)n1 + C → C=Cc1cccc(C=O)n1 + CC: 0.430 | 0.401
O=C(NC1CCCCC1)c1ccccc1 + ClCl → O=C(NC1CCCC(Cl)C1)c1ccccc1 + Cl: -1.385 | -1.336
O=C(NC1CCCCC1)c1ccccc1 + ClCl → O=C(NC1CCCCC1)c1ccccc1Cl + Cl: -1.181 | -1.144